Reaction energies (calculated, isolated molecules, 298.15 K, ±2 to 5 kJ/mol):

| reaction | type | ΔH (kJ/mol) |
| --- | --- | --- |
| C1CCC(C2CC2)C(C2CC2)C1 + [H][H] (hydrogen) -> CCCC1CCCCC1C1CC1 | opening of the three-membered ring with hydrogen | -146.2 |
| C1CCC(C2CC2)C(C2CC2)C1 + [H][H] (hydrogen) -> CC(C)C1CCCCC1C1CC1 | opening of the three-membered ring with hydrogen | -148.0 |
| ClC=COc1ccccc1 + [H][H] (hydrogen) -> ClCCOc1ccccc1 | hydrogenation of the C=C bond | -124.8 |
| ClC=COc1ccccc1 + Cl (hydrogen chloride) -> ClC(Cl)COc1ccccc1 | addition of hydrogen chloride to the C=C bond | -49.0 |
| C=CCCC(F)=C=O + ClCl (chlorine) -> C=CC(Cl)CC(F)=C=O + Cl (hydrogen chloride) | chlorination of a saturated carbon | -124.9 |
| C=CCCC(F)=C=O + Cl (hydrogen chloride) -> O=C=C(F)CCCCCl | addition of hydrogen chloride to the C=C bond | -62.7 |
| NNc1cc(CC2NC(C(F)(F)F)CS2)c(C(N)O)cc1NO + O[N+](=O)[O-] (nitric acid) -> NNc1cc(CC2NC(C(F)(F)F)CS2)c(C(N)O)c([N+](=O)[O-])c1NO + O (water) | nitration of the aromatic ring with nitric acid | -93.9 |
| NNc1cc(CC2NC(C(F)(F)F)CS2)c(C(N)O)cc1NO + ClCl (chlorine) -> NNc1cc(CC2NC(C(F)(F)F)CS2)c(C(N)O)c(Cl)c1NO + Cl (hydrogen chloride) | chlorination of the aromatic ring | -103.6 |